Geometry (calculated, isolated molecules, Å, at the energy minimum)

COC(=O)[C@@H]1C(=O)NC(=O)[C@@H]1CF, C7H8FNO4:

21
C7H8FNO4
C -0.731 2.307 2.285
O 0.062 1.183 1.873
C -0.066 0.865 0.589
O -0.773 1.443 -0.198
C 0.809 -0.313 0.213
C 1.818 0.189 -0.823
O 2.691 0.994 -0.647
N 1.533 -0.445 -2.017
C 0.500 -1.360 -1.956
O 0.055 -1.978 -2.888
C 0.058 -1.451 -0.504
C -1.453 -1.460 -0.408
F -1.802 -1.504 0.936
H -0.455 3.187 1.711
H -1.785 2.091 2.136
H -0.509 2.445 3.336
H 1.346 -0.653 1.093
H 2.020 -0.230 -2.872
H 0.424 -2.406 -0.123
H -1.853 -2.343 -0.899
H -1.890 -0.562 -0.837

Rotational constants (GHz): 1.109, 0.717, 0.497

COC(=O)[C@@H]1C(=O)NC(=O)[C@@H]1CN, C7H10N2O4:

23
C7H10N2O4
C 0.106 2.295 -1.923
O -0.431 1.053 -1.455
C 0.470 0.087 -1.296
O 1.631 0.169 -1.603
C -0.129 -1.167 -0.686
C -1.651 -1.166 -0.751
O -2.345 -1.305 -1.722
N -2.111 -0.981 0.543
C -1.121 -0.962 1.504
O -1.286 -0.725 2.675
C 0.190 -1.316 0.818
C 1.348 -0.510 1.385
N 1.022 0.913 1.357
H 0.789 2.695 -1.178
H -0.747 2.948 -2.056
H 0.633 2.148 -2.861
H 0.256 -2.002 -1.266
H -3.086 -0.853 0.759
H 0.361 -2.374 1.031
H 2.227 -0.678 0.766
H 1.562 -0.885 2.389
H 1.864 1.468 1.415
H 0.447 1.150 2.155

Rotational constants (GHz): 1.049, 0.811, 0.591

COC(=O)[C@@H]1C(=O)NC(=O)[C@H]1Cc1ccccc1, C13H13NO4:

31
C13H13NO4
C -1.387 -2.164 3.679
O -1.203 -1.283 2.562
C -0.852 -1.894 1.431
O -0.628 -3.073 1.333
C -0.789 -0.919 0.280
C -2.140 -0.863 -0.435
O -3.231 -0.783 0.062
N -1.872 -0.898 -1.790
C -0.538 -1.086 -2.109
O -0.090 -1.101 -3.226
C 0.214 -1.302 -0.807
C 1.564 -0.578 -0.774
C 1.438 0.922 -0.755
C 1.483 1.622 0.452
C 1.323 3.003 0.482
C 1.118 3.705 -0.700
C 1.080 3.018 -1.909
C 1.239 1.638 -1.937
H -0.466 -2.702 3.887
H -2.179 -2.874 3.463
H -1.658 -1.524 4.510
H -0.608 0.085 0.666
H -2.595 -0.814 -2.486
H 0.388 -2.380 -0.744
H 2.128 -0.896 -1.651
H 2.111 -0.913 0.108
H 1.654 1.081 1.375
H 1.361 3.529 1.426
H 0.995 4.778 -0.680
H 0.931 3.559 -2.833
H 1.212 1.108 -2.880

Rotational constants (GHz): 0.607, 0.316, 0.260

COC(=O)[C@@H]1C(=O)NC(=O)[C@@H]1N, C6H8N2O4:

20
C6H8N2O4
C -0.024 -1.483 -2.917
O -0.707 -0.672 -1.948
C 0.022 -0.359 -0.883
O 1.160 -0.715 -0.699
C -0.734 0.526 0.084
C -0.080 1.908 0.022
O -0.193 2.727 -0.850
N 0.706 2.034 1.150
C 0.628 0.962 2.026
O 1.309 0.801 3.003
C -0.516 0.071 1.536
N -0.341 -1.349 1.711
H 0.301 -2.414 -2.460
H -0.749 -1.668 -3.699
H 0.838 -0.949 -3.306
H -1.776 0.591 -0.210
H 1.330 2.813 1.287
H -1.390 0.380 2.113
H 0.558 -1.633 1.342
H -0.341 -1.569 2.698

Rotational constants (GHz): 1.498, 0.772, 0.598

COC(=O)[C@@H]1C(=O)NC(=O)[C@H]1N(C)C, C8H12N2O4:

26
C8H12N2O4
C 1.519 -1.939 3.272
O 0.601 -1.095 2.562
C 0.617 -1.251 1.240
O 1.358 -1.991 0.645
C -0.439 -0.397 0.578
C -1.739 -1.186 0.422
O -2.288 -1.869 1.245
N -2.197 -0.948 -0.860
C -1.342 -0.198 -1.652
O -1.584 0.173 -2.772
C -0.067 0.048 -0.836
N 0.483 1.383 -0.901
C 1.271 1.606 -2.108
C -0.513 2.431 -0.734
H 2.540 -1.710 2.979
H 1.358 -1.720 4.320
H 1.306 -2.983 3.057
H -0.656 0.455 1.220
H -3.074 -1.315 -1.195
H 0.680 -0.651 -1.219
H 2.042 0.842 -2.181
H 0.665 1.589 -3.020
H 1.758 2.577 -2.029
H -1.206 2.498 -1.581
H -0.002 3.386 -0.629
H -1.091 2.264 0.175

Rotational constants (GHz): 1.028, 0.524, 0.412

COC(=O)[C@@H]1C(=O)NC(=O)[C@@H]1O, C6H7NO5:

19
C6H7NO5
C 1.575 -1.870 -2.025
O 1.012 -1.668 -0.719
C 0.157 -0.652 -0.646
O -0.172 0.046 -1.569
C -0.347 -0.453 0.770
C -1.842 -0.146 0.702
O -2.741 -0.929 0.567
N -1.981 1.232 0.796
C -0.787 1.894 0.967
O -0.579 3.075 0.867
C 0.251 0.843 1.336
O 1.518 1.153 0.840
H 2.108 -0.977 -2.340
H 2.251 -2.709 -1.920
H 0.787 -2.093 -2.739
H -0.155 -1.333 1.374
H -2.854 1.700 0.608
H 0.262 0.780 2.430
H 1.537 2.108 0.702

Rotational constants (GHz): 1.428, 0.811, 0.620